## Conformers (calculated, gas phase, atoms numbered as in the SMILES, hydrogens last, machine-learned potential, ±0.1 kcal/mol)

### CO[C@@H]1CSC[C@H]2C[C@@H](C(F)F)CN[C@H]21

{"conformer": "1", "shape": "C1-O2-C3-C4 -80°; C8-C9-C10-F11 -61°; O2 on C3 equatorial; C8 on C7 axial; N14 on C15 equatorial; C6 on C7 equatorial; C10 on C9 equatorial; C3 on C15 axial", "delta_e_kcal_per_mol": 0.00}
{"conformer": "2", "shape": "C1-O2-C3-C4 57°; C8-C9-C10-F11 -60°; O2 on C3 equatorial; C8 on C7 axial; N14 on C15 equatorial; C6 on C7 equatorial; C10 on C9 equatorial; C3 on C15 axial", "delta_e_kcal_per_mol": 2.84}
{"conformer": "3", "shape": "C1-O2-C3-C4 -69°; C8-C9-C10-F11 58°", "delta_e_kcal_per_mol": 6.32}
{"conformer": "4", "shape": "C1-O2-C3-C4 -79°; C8-C9-C10-F11 55°", "delta_e_kcal_per_mol": 6.95}

### CO[C@@H]1CSCC[C@]1(Cl)NC(=O)c1cn[nH]c1

{"conformer": "1", "shape": "C1-O2-C3-C4 -121°; C7-C8-N10-C11 46°; C8-N10-C11-O12 -14°; N10-C11-C13-C14 2°; O2 on C3 equatorial; Cl9 on C8 equatorial; N10 on C8 axial", "delta_e_kcal_per_mol": 0.00}
{"conformer": "2", "shape": "C1-O2-C3-C4 -121°; C7-C8-N10-C11 44°; C8-N10-C11-O12 -14°; N10-C11-C13-C14 -180°; O2 on C3 equatorial; Cl9 on C8 equatorial; N10 on C8 axial", "delta_e_kcal_per_mol": 1.04}
{"conformer": "3", "shape": "C1-O2-C3-C4 -82°; C7-C8-N10-C11 -169°; C8-N10-C11-O12 2°; N10-C11-C13-C14 -11°; O2 on C3 axial; Cl9 on C8 axial; N10 on C8 equatorial", "delta_e_kcal_per_mol": 3.23}
{"conformer": "4", "shape": "C1-O2-C3-C4 -57°; C7-C8-N10-C11 56°; C8-N10-C11-O12 6°; N10-C11-C13-C14 172°; O2 on C3 axial; Cl9 on C8 axial; N10 on C8 equatorial", "delta_e_kcal_per_mol": 4.42}
{"conformer": "5", "shape": "C1-O2-C3-C4 -146°; C7-C8-N10-C11 50°; C8-N10-C11-O12 -7°; N10-C11-C13-C14 -174°; hydrogen bond N10-H···O2 2.04 Å", "delta_e_kcal_per_mol": 5.50}

### CO[C@@H]1CSCC[C@@H]1/N=C\[C@@H]1N[C@@H]2CCN[C@@]23CNCC[C@@H]13

{"conformer": "1", "shape": "C1-O2-C3-C4 -75°; C7-C8-N9-C10 132°; N9-C10-C11-N12 -69°; O2 on C3 equatorial; N9 on C8 axial; N16 on C17 equatorial; C13 on C17 axial; C11 on C22 equatorial", "delta_e_kcal_per_mol": 0.00}
{"conformer": "2", "shape": "C1-O2-C3-C4 -74°; C7-C8-N9-C10 135°; N9-C10-C11-N12 -105°; O2 on C3 equatorial; N9 on C8 axial; N16 on C17 axial; C13 on C17 equatorial; C11 on C22 axial", "delta_e_kcal_per_mol": 0.26}
{"conformer": "3", "shape": "C1-O2-C3-C4 -75°; C7-C8-N9-C10 114°; N9-C10-C11-N12 -165°; O2 on C3 equatorial; N9 on C8 axial; N16 on C17 equatorial; C13 on C17 axial; C11 on C22 equatorial", "delta_e_kcal_per_mol": 0.31}
{"conformer": "4", "shape": "C1-O2-C3-C4 -146°; C7-C8-N9-C10 136°; N9-C10-C11-N12 -80°; O2 on C3 equatorial; N9 on C8 axial; N16 on C17 equatorial; C13 on C17 axial; C11 on C22 equatorial", "delta_e_kcal_per_mol": 1.99}